Calculated conformers (gas phase, atoms numbered as in the SMILES, hydrogens last, from a machine-learned potential, ±0.1 kcal/mol):

S[C@@H]1C[C@@H](CCCN2CS[C@H]3CCC[C@@H]32)CCN1:

conformer: shape, relative energy (kcal/mol)
- 1: H19-S1-C2-C3 177°; C3-C4-C5-C6 -56°; C4-C5-C6-C7 -55°; C5-C6-C7-N8 179°; C6-C7-N8-C9 68°; S1 on C2 axial; C5 on C4 equatorial, 0.00
- 2: H19-S1-C2-C3 177°; C3-C4-C5-C6 -64°; C4-C5-C6-C7 -176°; C5-C6-C7-N8 176°; C6-C7-N8-C9 67°; S1 on C2 axial; C5 on C4 equatorial, 0.40
- 3: H19-S1-C2-C3 179°; C3-C4-C5-C6 -172°; C4-C5-C6-C7 175°; C5-C6-C7-N8 -60°; C6-C7-N8-C9 165°; S1 on C2 equatorial; C5 on C4 axial, 1.20

S[C@@H]1C[C@@H](CCCN2CS[C@H]3CCC[C@H]32)CCN1:

- 1: H19-S1-C2-C3 57°; C3-C4-C5-C6 -70°; C4-C5-C6-C7 -86°; C5-C6-C7-N8 58°; C6-C7-N8-C9 71°; S1 on C2 axial; C5 on C4 equatorial, 0.00
- 2: H19-S1-C2-C3 67°; C3-C4-C5-C6 -180°; C4-C5-C6-C7 58°; C5-C6-C7-N8 52°; C6-C7-N8-C9 -166°, 5.10
- 3: H19-S1-C2-C3 67°; C3-C4-C5-C6 -177°; C4-C5-C6-C7 -179°; C5-C6-C7-N8 -57°; C6-C7-N8-C9 -70°, 5.19
- 4: H19-S1-C2-C3 -178°; C3-C4-C5-C6 -60°; C4-C5-C6-C7 -176°; C5-C6-C7-N8 61°; C6-C7-N8-C9 -162°, 5.39
- 5: H19-S1-C2-C3 -178°; C3-C4-C5-C6 -169°; C4-C5-C6-C7 176°; C5-C6-C7-N8 -62°; C6-C7-N8-C9 -78°, 5.74

CC[C@@H]1CC[C@@H]2CC[C@@H]3[C@@H](C(=O)OCOC)[C@H](N)C[C@H]3N[C@H]21:

- 1: C1-C2-C3-C4 68°; C9-C10-C11-O12 22°; C10-C11-O13-C14 -175°; C11-O13-C14-O15 99°; O13-C14-O15-C16 -77°, 0.00
- 2: C1-C2-C3-C4 -66°; C9-C10-C11-O12 177°; C10-C11-O13-C14 -179°; C11-O13-C14-O15 177°; O13-C14-O15-C16 -69°, 0.15
- 3: C1-C2-C3-C4 -63°; C9-C10-C11-O12 -115°; C10-C11-O13-C14 176°; C11-O13-C14-O15 -87°; O13-C14-O15-C16 -68°, 0.62
- 4: C1-C2-C3-C4 -63°; C9-C10-C11-O12 108°; C10-C11-O13-C14 -179°; C11-O13-C14-O15 88°; O13-C14-O15-C16 67°, 0.92
- 5: C1-C2-C3-C4 69°; C9-C10-C11-O12 97°; C10-C11-O13-C14 176°; C11-O13-C14-O15 -179°; O13-C14-O15-C16 -70°, 1.09

CC[C@@H]1CC[C@@H]2CC[C@H]3[C@@H](C(=O)OCOC)[C@@H](N)C[C@H]3N[C@H]21:

- 1: C1-C2-C3-C4 -66°; C9-C10-C11-O12 128°; C10-C11-O13-C14 174°; C11-O13-C14-O15 -86°; O13-C14-O15-C16 -68°; hydrogen bond N18-H···O12 2.22 Å, 0.00
- 2: C1-C2-C3-C4 177°; C9-C10-C11-O12 82°; C10-C11-O13-C14 179°; C11-O13-C14-O15 103°; O13-C14-O15-C16 -74°, 0.43
- 3: C1-C2-C3-C4 -66°; C9-C10-C11-O12 -122°; C10-C11-O13-C14 177°; C11-O13-C14-O15 -82°; O13-C14-O15-C16 -62°, 1.19
- 4: C1-C2-C3-C4 -65°; C9-C10-C11-O12 -5°; C10-C11-O13-C14 -170°; C11-O13-C14-O15 95°; O13-C14-O15-C16 72°, 1.62
- 5: C1-C2-C3-C4 -66°; C9-C10-C11-O12 2°; C10-C11-O13-C14 -178°; C11-O13-C14-O15 104°; O13-C14-O15-C16 -73°, 1.87

CC[C@@H]1CC[C@@H]2CC[C@H]3[C@H](C(=O)OCOC)[C@@H](N)C[C@@H]3N[C@H]21:

- 1: C1-C2-C3-C4 -64°; C9-C10-C11-O12 -106°; C10-C11-O13-C14 -167°; C11-O13-C14-O15 84°; O13-C14-O15-C16 67°, 0.00
- 2: C1-C2-C3-C4 -63°; C9-C10-C11-O12 115°; C10-C11-O13-C14 177°; C11-O13-C14-O15 -177°; O13-C14-O15-C16 70°, 0.94
- 3: C1-C2-C3-C4 -67°; C9-C10-C11-O12 -15°; C10-C11-O13-C14 175°; C11-O13-C14-O15 -175°; O13-C14-O15-C16 70°, 1.18
- 4: C1-C2-C3-C4 -64°; C9-C10-C11-O12 106°; C10-C11-O13-C14 178°; C11-O13-C14-O15 179°; O13-C14-O15-C16 -70°, 1.34
- 5: C1-C2-C3-C4 -179°; C9-C10-C11-O12 103°; C10-C11-O13-C14 177°; C11-O13-C14-O15 101°; O13-C14-O15-C16 -75°, 1.41

CC[C@@H]1CC[C@@H]2CC[C@H]3[C@H](C(=O)OCOC)[C@@H](N)C[C@H]3N[C@H]21:

- 1: C1-C2-C3-C4 -66°; C9-C10-C11-O12 -16°; C10-C11-O13-C14 -177°; C11-O13-C14-O15 89°; O13-C14-O15-C16 67°, 0.00
- 2: C1-C2-C3-C4 -65°; C9-C10-C11-O12 -4°; C10-C11-O13-C14 179°; C11-O13-C14-O15 -177°; O13-C14-O15-C16 -70°, 0.18
- 3: C1-C2-C3-C4 -65°; C9-C10-C11-O12 4°; C10-C11-O13-C14 179°; C11-O13-C14-O15 -175°; O13-C14-O15-C16 73°, 0.88
- 4: C1-C2-C3-C4 -65°; C9-C10-C11-O12 51°; C10-C11-O13-C14 -180°; C11-O13-C14-O15 101°; O13-C14-O15-C16 -76°, 1.11
- 5: C1-C2-C3-C4 176°; C9-C10-C11-O12 -26°; C10-C11-O13-C14 175°; C11-O13-C14-O15 -179°; O13-C14-O15-C16 69°; hydrogen bond N18-H···N21 2.27 Å, 1.22